**Computed isomers of C9H14S (isolated molecules, 298.15 K, machine-learned potential, ±0.009 eV)**

isomer: ΔH relative to the lowest isomer listed (eV)
C=CC[C@H]1CCC=C[C@H]1S: 0.000
C=CC[C@H]1CCC=C[C@@H]1S: 0.015